Proton affinities, calculated (isolated molecules, 298.15 K, ±1.9 kJ/mol):

NC(O)C(=O)NCF:

ion formed	atom	proton affinity (kJ/mol)
[NH3+]C(O)C(=O)NCF	N	870.7
NC(O)C(=[OH+])NCF	O	867.8

NC(O)C(=O)NCS:

ion formed	atom	proton affinity (kJ/mol)
NC(O)C(=[OH+])NCS	O	886.1
[NH3+]C(O)C(=O)NCS	N	879.0

NC(S)C(=O)NCBr:

ion formed	atom	proton affinity (kJ/mol)
[NH3+]C(S)C(=O)NCBr	N	894.5
NC(S)C(=[OH+])NCBr	O	881.1
NC([SH2+])C(=O)NCBr	S	807.6

NC(S)C(=O)NCC=O:

ion formed	atom	proton affinity (kJ/mol)
[NH3+]C(S)C(=O)NCC=O	N	909.6
NC(S)C(=[OH+])NCC=O	O	904.2
NC([SH2+])C(=O)NCC=O	S	825.6

NC(S)C(=O)NCCl:

ion formed	atom	proton affinity (kJ/mol)
[NH3+]C(S)C(=O)NCCl	N	893.9
NC(S)C(=[OH+])NCCl	O	879.7
NC([SH2+])C(=O)NCCl	S	807.1

NC(S)C(=O)NCF:

ion formed	atom	proton affinity (kJ/mol)
[NH3+]C(S)C(=O)NCF	N	890.6
NC(S)C(=[OH+])NCF	O	876.1
NC([SH2+])C(=O)NCF	S	797.3

NCC(=O)NCB(O)O:

ion formed	atom	proton affinity (kJ/mol)
NCC(=[OH+])NCB(O)O	O	928.9
[NH3+]CC(=O)NCB(O)O	N	916.4

NCC(=O)NCBr:

ion formed	atom	proton affinity (kJ/mol)
[NH3+]CC(=O)NCBr	N	899.5
NCC(=[OH+])NCBr	O	890.0

NCC(=O)NCC1CC1:

ion formed	atom	proton affinity (kJ/mol)
NCC(=[OH+])NCC1CC1	O	936.0
[NH3+]CC(=O)NCC1CC1	N	932.8

NCC(=O)NCCCO:

ion formed	atom	proton affinity (kJ/mol)
NCC(=[OH+])NCCCO	O	944.6
[NH3+]CC(=O)NCCCO	N	937.1

NCC(=O)NCCCl:

ion formed	atom	proton affinity (kJ/mol)
[NH3+]CC(=O)NCCCl	N	918.4
NCC(=[OH+])NCCCl	O	916.7

NCC(=O)NCCl:

ion formed	atom	proton affinity (kJ/mol)
[NH3+]CC(=O)NCCl	N	900.0
NCC(=[OH+])NCCl	O	889.6